Bond lengths and angles, calculated (isolated molecules, atoms numbered as in the SMILES, hydrogens last)

CS[C@H]1CCON1C#N:

bond: length (Å)
- C1-S2: 1.799
- S2-C3: 1.793
- C3-C4: 1.541
- C4-C5: 1.527
- C5-O6: 1.434
- O6-N7: 1.421
- N7-C8: 1.362
- C8#N9: 1.161
- N7-C3: 1.484
- C1-H10: 1.088
- C1-H11: 1.087
- C1-H12: 1.087
- C3-H13: 1.089
- C4-H14: 1.088
- C4-H15: 1.087
- C5-H16: 1.092
- C5-H17: 1.085

angle: value (degrees)
- C1-S2-C3: 98.9
- S2-C3-C4: 109.8
- S2-C3-N7: 111.2
- C4-C3-N7: 104.6
- C3-C4-C5: 102.9
- C4-C5-O6: 104.8
- C5-O6-N7: 104.4
- O6-N7-C8: 110.1
- O6-N7-C3: 105.5
- C8-N7-C3: 113.3
- N7-C8-N9: 176.0

CS[C@H]1CCOO1:

bond: length (Å)
- C1-S2: 1.803
- S2-C3: 1.782
- C3-C4: 1.532
- C4-C5: 1.531
- C5-O6: 1.425
- O6-O7: 1.458
- O7-C3: 1.428
- C1-H8: 1.087
- C1-H9: 1.088
- C1-H10: 1.086
- C3-H11: 1.092
- C4-H12: 1.086
- C4-H13: 1.088
- C5-H14: 1.090
- C5-H15: 1.087

angle: value (degrees)
- C1-S2-C3: 99.2
- S2-C3-C4: 112.4
- S2-C3-O7: 109.4
- C4-C3-O7: 104.5
- C3-C4-C5: 101.2
- C4-C5-O6: 104.9
- C5-O6-O7: 101.4
- O6-O7-C3: 101.2

CS[C@H]1CCS[C@@H]1C(C)=O:

bond: length (Å)
- C1-S2: 1.800
- S2-C3: 1.814
- C3-C4: 1.526
- C4-C5: 1.521
- C5-S6: 1.821
- S6-C7: 1.836
- C7-C8: 1.524
- C8-C9: 1.504
- C8=O10: 1.211
- C7-C3: 1.526
- C1-H11: 1.088
- C1-H12: 1.087
- C1-H13: 1.087
- C3-H14: 1.090
- C4-H15: 1.090
- C4-H16: 1.091
- C5-H17: 1.087
- C5-H18: 1.087
- C7-H19: 1.091
- C9-H20: 1.091
- C9-H21: 1.085
- C9-H22: 1.089

angle: value (degrees)
- C1-S2-C3: 99.0
- S2-C3-C4: 113.1
- S2-C3-C7: 108.5
- C4-C3-C7: 106.3
- C3-C4-C5: 106.9
- C4-C5-S6: 105.8
- C5-S6-C7: 94.1
- S6-C7-C8: 108.6
- S6-C7-C3: 106.6
- C8-C7-C3: 112.5
- C7-C8-C9: 116.1
- C7-C8-O10: 121.5
- C9-C8-O10: 122.4

CS[C@H]1CCS[C@H]2CCC[C@H]12:

bond: length (Å)
- C1-S2: 1.801
- S2-C3: 1.816
- C3-C4: 1.530
- C4-C5: 1.526
- C5-S6: 1.810
- S6-C7: 1.798
- C7-C8: 1.524
- C8-C9: 1.548
- C9-C10: 1.547
- C10-C11: 1.528
- C11-C3: 1.520
- C11-C7: 1.528
- C1-H12: 1.087
- C1-H13: 1.088
- C1-H14: 1.087
- C3-H15: 1.096
- C4-H16: 1.091
- C4-H17: 1.092
- C5-H18: 1.092
- C5-H19: 1.089
- C7-H20: 1.096
- C8-H21: 1.091
- C8-H22: 1.088
- C9-H23: 1.088
- C9-H24: 1.088
- C10-H25: 1.088
- C10-H26: 1.092
- C11-H27: 1.096

angle: value (degrees)
- C1-S2-C3: 101.7
- S2-C3-C4: 112.2
- S2-C3-C11: 113.6
- C4-C3-C11: 111.5
- C3-C4-C5: 112.9
- C4-C5-S6: 113.4
- C5-S6-C7: 95.9
- S6-C7-C8: 114.5
- S6-C7-C11: 113.1
- C8-C7-C11: 103.2
- C7-C8-C9: 103.8
- C8-C9-C10: 106.2
- C9-C10-C11: 104.6
- C10-C11-C3: 117.1

CS[C@H]1CCS[C@@H]2CCC[C@H]21:

bond: length (Å)
- C1-S2: 1.803
- S2-C3: 1.828
- C3-C4: 1.532
- C4-C5: 1.523
- C5-S6: 1.812
- S6-C7: 1.801
- C7-C8: 1.526
- C8-C9: 1.550
- C9-C10: 1.545
- C10-C11: 1.526
- C11-C3: 1.527
- C11-C7: 1.525
- C1-H12: 1.088
- C1-H13: 1.088
- C1-H14: 1.088
- C3-H15: 1.092
- C4-H16: 1.093
- C4-H17: 1.091
- C5-H18: 1.089
- C5-H19: 1.092
- C7-H20: 1.094
- C8-H21: 1.088
- C8-H22: 1.091
- C9-H23: 1.089
- C9-H24: 1.088
- C10-H25: 1.091
- C10-H26: 1.090
- C11-H27: 1.097

angle: value (degrees)
- C1-S2-C3: 99.9
- S2-C3-C4: 109.6
- S2-C3-C11: 113.3
- C4-C3-C11: 110.3
- C3-C4-C5: 113.4
- C4-C5-S6: 112.8
- C5-S6-C7: 96.4
- S6-C7-C8: 113.8
- S6-C7-C11: 113.1
- C8-C7-C11: 103.3
- C7-C8-C9: 104.3
- C8-C9-C10: 106.0
- C9-C10-C11: 104.2
- C10-C11-C3: 118.3